## Conformers, calculated (gas phase, atoms numbered as in the SMILES, hydrogens last, ±0.4 kJ/mol)

### CC(=O)CC[N+](=O)[O-]

conformer: shape | energy above the lowest (kJ/mol)
- 1: C1-C2-C4-C5 151°; C2-C4-C5-N6 -69°; C4-C5-N6-O7 3° | 0.0
- 2: C1-C2-C4-C5 180°; C2-C4-C5-N6 -179°; C4-C5-N6-O7 -89° | 4.2
- 3: C1-C2-C4-C5 -178°; C2-C4-C5-N6 -176°; C4-C5-N6-O7 70° | 4.2
- 4: C1-C2-C4-C5 -48°; C2-C4-C5-N6 -66°; C4-C5-N6-O7 -90° | 14.6

### CN(C)c1cocc1CO

- 1: C1-N2-C4-C5 12°; C7-C8-C9-O10 -128°; C8-C9-O10-H21 -40° | 0.0
- 2: C1-N2-C4-C5 -122°; C7-C8-C9-O10 -19°; C8-C9-O10-H21 -59° | 6.4
- 3: C1-N2-C4-C5 -121°; C7-C8-C9-O10 -15°; C8-C9-O10-H21 175° | 10.4

### C[C@H]1CC[C@H](N(C)C)O[C@H]1C(C)(C)[C@H](N)C=O

- 1: C4-C5-N6-C7 171°; O9-C10-C11-C12 50°; C10-C11-C14-N15 -62°; C11-C14-N15-H41 40°; C11-C14-C16-O17 103°; C1 on C2 axial; N6 on C5 axial; C11 on C10 equatorial | 0.0
- 2: C4-C5-N6-C7 45°; O9-C10-C11-C12 53°; C10-C11-C14-N15 79°; C11-C14-N15-H41 -46°; C11-C14-C16-O17 137°; C1 on C2 axial; N6 on C5 axial; C11 on C10 equatorial; hydrogen bond N15-H···O9 2.15 Å | 0.3
- 3: C4-C5-N6-C7 42°; O9-C10-C11-C12 174°; C10-C11-C14-N15 73°; C11-C14-N15-H41 90°; C11-C14-C16-O17 -81°; C1 on C2 axial; N6 on C5 axial; C11 on C10 equatorial; hydrogen bond N15-H···O9 2.13 Å | 1.0
- 4: C4-C5-N6-C7 50°; O9-C10-C11-C12 -67°; C10-C11-C14-N15 180°; C11-C14-N15-H41 -93°; C11-C14-C16-O17 111°; C1 on C2 axial; N6 on C5 axial; C11 on C10 equatorial | 1.3
- 5: C4-C5-N6-C7 173°; O9-C10-C11-C12 52°; C10-C11-C14-N15 180°; C11-C14-N15-H41 174°; C11-C14-C16-O17 -99°; C1 on C2 axial; N6 on C5 axial; C11 on C10 equatorial | 3.2